**Conformers of c1nncc2c1CCCC2 (computed, gas phase, atoms numbered as in the SMILES, hydrogens last, from a machine-learned potential, ±0.4 kJ/mol)**

conformer: shape, relative energy (kJ/mol)
1: differs in other angles, 0.00
2: differs in other angles, 13.66